# Computed isomers (isolated molecules, 298.15 K, machine-learned potential, ±0.011 eV)

## C12H14O3

isomer,ΔH relative to the lowest isomer listed (eV)
CC(=O)O[C@H]1CCC=C[C@@H]1c1ccco1,0.021
CC(=O)O[C@H]1CCC=C[C@H]1c1ccco1,0.000

## C11H23N3O2Si

isomer,ΔH relative to the lowest isomer listed (eV)
C=C[C@](N)(C(=O)N[C@H]1NCCCO1)[Si](C)(C)C,0.013
C=C[C@](N)(C(=O)N[C@@H]1NCCCO1)[Si](C)(C)C,0.000